# Enthalpies of homolysis, calculated (isolated molecules, 298.15 K, ±0.5 kcal/mol)

## CC(CCN)C(N)=O

{"bond": "C-C", "radicals_formed": "methyl radical, [CH3] + NCC[CH]C(N)=O", "enthalpy_of_homolysis_kcal_per_mol": 85.4}
{"bond": "C-C", "radicals_formed": "C[CH]C(N)=O + [CH2]CN", "enthalpy_of_homolysis_kcal_per_mol": 85.2}
{"bond": "C-C", "radicals_formed": "[CH2]C(C)C(N)=O + [CH2]N", "enthalpy_of_homolysis_kcal_per_mol": 85.4}
{"bond": "C-N", "radicals_formed": "[CH2]CC(C)C(N)=O + amino radical, [NH2]", "enthalpy_of_homolysis_kcal_per_mol": 88.1}
{"bond": "C-C", "radicals_formed": "C[CH]CCN + N[C]=O", "enthalpy_of_homolysis_kcal_per_mol": 88.1}
{"bond": "C-N", "radicals_formed": "CC([C]=O)CCN + amino radical, [NH2]", "enthalpy_of_homolysis_kcal_per_mol": 100.6}
{"bond": "C-H", "radicals_formed": "[CH2]C(CCN)C(N)=O + hydrogen atom, [H]", "enthalpy_of_homolysis_kcal_per_mol": 102.1}
{"bond": "C-H", "radicals_formed": "C[C](CCN)C(N)=O + hydrogen atom, [H]", "enthalpy_of_homolysis_kcal_per_mol": 92.3}
{"bond": "C-H", "radicals_formed": "CC([CH]CN)C(N)=O + hydrogen atom, [H]", "enthalpy_of_homolysis_kcal_per_mol": 98.4}
{"bond": "C-H", "radicals_formed": "CC(C[CH]N)C(N)=O + hydrogen atom, [H]", "enthalpy_of_homolysis_kcal_per_mol": 92.8}
{"bond": "N-H", "radicals_formed": "CC(CC[NH])C(N)=O + hydrogen atom, [H]", "enthalpy_of_homolysis_kcal_per_mol": 100.5}
{"bond": "N-H", "radicals_formed": "CC(CCN)C([NH])=O + hydrogen atom, [H]", "enthalpy_of_homolysis_kcal_per_mol": 113.5}

## CC(CCN)N(C)C

{"bond": "C-C", "radicals_formed": "methyl radical, [CH3] + CN(C)[CH]CCN", "enthalpy_of_homolysis_kcal_per_mol": 81.1}
{"bond": "C-C", "radicals_formed": "C[CH]N(C)C + [CH2]CN", "enthalpy_of_homolysis_kcal_per_mol": 81.1}
{"bond": "C-C", "radicals_formed": "[CH2]C(C)N(C)C + [CH2]N", "enthalpy_of_homolysis_kcal_per_mol": 82.5}
{"bond": "C-N", "radicals_formed": "[CH2]CC(C)N(C)C + amino radical, [NH2]", "enthalpy_of_homolysis_kcal_per_mol": 86.0}
{"bond": "C-N", "radicals_formed": "C[CH]CCN + C[N]C", "enthalpy_of_homolysis_kcal_per_mol": 77.6}
{"bond": "C-N", "radicals_formed": "C[N]C(C)CCN + methyl radical, [CH3]", "enthalpy_of_homolysis_kcal_per_mol": 77.3}
{"bond": "C-H", "radicals_formed": "[CH2]C(CCN)N(C)C + hydrogen atom, [H]", "enthalpy_of_homolysis_kcal_per_mol": 101.7}
{"bond": "C-H", "radicals_formed": "C[C](CCN)N(C)C + hydrogen atom, [H]", "enthalpy_of_homolysis_kcal_per_mol": 92.2}
{"bond": "C-H", "radicals_formed": "CC([CH]CN)N(C)C + hydrogen atom, [H]", "enthalpy_of_homolysis_kcal_per_mol": 99.0}
{"bond": "C-H", "radicals_formed": "CC(C[CH]N)N(C)C + hydrogen atom, [H]", "enthalpy_of_homolysis_kcal_per_mol": 90.6}
{"bond": "N-H", "radicals_formed": "CC(CC[NH])N(C)C + hydrogen atom, [H]", "enthalpy_of_homolysis_kcal_per_mol": 99.4}
{"bond": "C-H", "radicals_formed": "[CH2]N(C)C(C)CCN + hydrogen atom, [H]", "enthalpy_of_homolysis_kcal_per_mol": 91.5}

## CC(CCN)OP(=O)(O)O

{"bond": "C-C", "radicals_formed": "methyl radical, [CH3] + NCC[CH]OP(=O)(O)O", "enthalpy_of_homolysis_kcal_per_mol": 89.9}
{"bond": "C-C", "radicals_formed": "C[CH]OP(=O)(O)O + [CH2]CN", "enthalpy_of_homolysis_kcal_per_mol": 97.0}
{"bond": "C-C", "radicals_formed": "[CH2]C(C)OP(=O)(O)O + [CH2]N", "enthalpy_of_homolysis_kcal_per_mol": 90.5}
{"bond": "C-N", "radicals_formed": "[CH2]CC(C)OP(=O)(O)O + amino radical, [NH2]", "enthalpy_of_homolysis_kcal_per_mol": 92.2}
{"bond": "C-O", "radicals_formed": "C[CH]CCN + [O]P(=O)(O)O", "enthalpy_of_homolysis_kcal_per_mol": 102.0}
{"bond": "O-P", "radicals_formed": "CC([O])CCN + O=[P](O)O", "enthalpy_of_homolysis_kcal_per_mol": 120.3}
{"bond": "O-P", "radicals_formed": "CC(CCN)O[P](=O)O + hydroxyl radical, [OH]", "enthalpy_of_homolysis_kcal_per_mol": 124.8}
{"bond": "C-H", "radicals_formed": "[CH2]C(CCN)OP(=O)(O)O + hydrogen atom, [H]", "enthalpy_of_homolysis_kcal_per_mol": 103.5}
{"bond": "C-H", "radicals_formed": "C[C](CCN)OP(=O)(O)O + hydrogen atom, [H]", "enthalpy_of_homolysis_kcal_per_mol": 96.0}
{"bond": "C-H", "radicals_formed": "CC([CH]CN)OP(=O)(O)O + hydrogen atom, [H]", "enthalpy_of_homolysis_kcal_per_mol": 99.6}
{"bond": "C-H", "radicals_formed": "CC(C[CH]N)OP(=O)(O)O + hydrogen atom, [H]", "enthalpy_of_homolysis_kcal_per_mol": 93.6}
{"bond": "N-H", "radicals_formed": "CC(CC[NH])OP(=O)(O)O + hydrogen atom, [H]", "enthalpy_of_homolysis_kcal_per_mol": 102.0}
{"bond": "O-H", "radicals_formed": "CC(CCN)OP([O])(=O)O + hydrogen atom, [H]", "enthalpy_of_homolysis_kcal_per_mol": 114.6}

## CC(CCN)OS(C)(=O)=O

{"bond": "C-C", "radicals_formed": "methyl radical, [CH3] + CS(=O)(=O)O[CH]CCN", "enthalpy_of_homolysis_kcal_per_mol": 91.6}
{"bond": "C-C", "radicals_formed": "C[CH]OS(C)(=O)=O + [CH2]CN", "enthalpy_of_homolysis_kcal_per_mol": 92.1}
{"bond": "C-C", "radicals_formed": "[CH2]C(C)OS(C)(=O)=O + [CH2]N", "enthalpy_of_homolysis_kcal_per_mol": 85.9}
{"bond": "C-N", "radicals_formed": "[CH2]CC(C)OS(C)(=O)=O + amino radical, [NH2]", "enthalpy_of_homolysis_kcal_per_mol": 87.5}
{"bond": "C-O", "radicals_formed": "C[CH]CCN + CS([O])(=O)=O", "enthalpy_of_homolysis_kcal_per_mol": 92.0}
{"bond": "O-S", "radicals_formed": "CC([O])CCN + C[S](=O)=O", "enthalpy_of_homolysis_kcal_per_mol": 84.0}
{"bond": "C-S", "radicals_formed": "CC(CCN)O[S](=O)=O + methyl radical, [CH3]", "enthalpy_of_homolysis_kcal_per_mol": 79.7}
{"bond": "C-H", "radicals_formed": "[CH2]C(CCN)OS(C)(=O)=O + hydrogen atom, [H]", "enthalpy_of_homolysis_kcal_per_mol": 103.2}
{"bond": "C-H", "radicals_formed": "C[C](CCN)OS(C)(=O)=O + hydrogen atom, [H]", "enthalpy_of_homolysis_kcal_per_mol": 99.5}
{"bond": "C-H", "radicals_formed": "CC([CH]CN)OS(C)(=O)=O + hydrogen atom, [H]", "enthalpy_of_homolysis_kcal_per_mol": 101.0}
{"bond": "C-H", "radicals_formed": "CC(C[CH]N)OS(C)(=O)=O + hydrogen atom, [H]", "enthalpy_of_homolysis_kcal_per_mol": 93.0}
{"bond": "N-H", "radicals_formed": "CC(CC[NH])OS(C)(=O)=O + hydrogen atom, [H]", "enthalpy_of_homolysis_kcal_per_mol": 101.6}
{"bond": "C-H", "radicals_formed": "[CH2]S(=O)(=O)OC(C)CCN + hydrogen atom, [H]", "enthalpy_of_homolysis_kcal_per_mol": 104.7}

## CC(CCN)P(C)(C)=O

{"bond": "C-C", "radicals_formed": "methyl radical, [CH3] + CP(C)(=O)[CH]CCN", "enthalpy_of_homolysis_kcal_per_mol": 85.6}
{"bond": "C-C", "radicals_formed": "C[CH]P(C)(C)=O + [CH2]CN", "enthalpy_of_homolysis_kcal_per_mol": 87.8}
{"bond": "C-C", "radicals_formed": "[CH2]C(C)P(C)(C)=O + [CH2]N", "enthalpy_of_homolysis_kcal_per_mol": 82.7}
{"bond": "C-N", "radicals_formed": "[CH2]CC(C)P(C)(C)=O + amino radical, [NH2]", "enthalpy_of_homolysis_kcal_per_mol": 87.6}
{"bond": "C-P", "radicals_formed": "C[CH]CCN + C[P](C)=O", "enthalpy_of_homolysis_kcal_per_mol": 83.8}
{"bond": "C-P", "radicals_formed": "CC(CCN)[P](C)=O + methyl radical, [CH3]", "enthalpy_of_homolysis_kcal_per_mol": 86.4}
{"bond": "C-H", "radicals_formed": "[CH2]C(CCN)P(C)(C)=O + hydrogen atom, [H]", "enthalpy_of_homolysis_kcal_per_mol": 100.2}
{"bond": "C-H", "radicals_formed": "C[C](CCN)P(C)(C)=O + hydrogen atom, [H]", "enthalpy_of_homolysis_kcal_per_mol": 94.2}
{"bond": "C-H", "radicals_formed": "CC([CH]CN)P(C)(C)=O + hydrogen atom, [H]", "enthalpy_of_homolysis_kcal_per_mol": 97.2}
{"bond": "C-H", "radicals_formed": "CC(C[CH]N)P(C)(C)=O + hydrogen atom, [H]", "enthalpy_of_homolysis_kcal_per_mol": 90.4}
{"bond": "N-H", "radicals_formed": "CC(CC[NH])P(C)(C)=O + hydrogen atom, [H]", "enthalpy_of_homolysis_kcal_per_mol": 101.4}
{"bond": "C-H", "radicals_formed": "[CH2]P(C)(=O)C(C)CCN + hydrogen atom, [H]", "enthalpy_of_homolysis_kcal_per_mol": 102.8}

## CC(CCN)S(C)(=O)=O

{"bond": "C-C", "radicals_formed": "methyl radical, [CH3] + CS(=O)(=O)[CH]CCN", "enthalpy_of_homolysis_kcal_per_mol": 89.3}
{"bond": "C-C", "radicals_formed": "C[CH]S(C)(=O)=O + [CH2]CN", "enthalpy_of_homolysis_kcal_per_mol": 90.6}
{"bond": "C-C", "radicals_formed": "[CH2]C(C)S(C)(=O)=O + [CH2]N", "enthalpy_of_homolysis_kcal_per_mol": 82.0}
{"bond": "C-N", "radicals_formed": "[CH2]CC(C)S(C)(=O)=O + amino radical, [NH2]", "enthalpy_of_homolysis_kcal_per_mol": 86.6}
{"bond": "C-S", "radicals_formed": "C[CH]CCN + C[S](=O)=O", "enthalpy_of_homolysis_kcal_per_mol": 71.9}
{"bond": "C-S", "radicals_formed": "CC(CCN)[S](=O)=O + methyl radical, [CH3]", "enthalpy_of_homolysis_kcal_per_mol": 70.3}
{"bond": "C-H", "radicals_formed": "[CH2]C(CCN)S(C)(=O)=O + hydrogen atom, [H]", "enthalpy_of_homolysis_kcal_per_mol": 100.5}
{"bond": "C-H", "radicals_formed": "C[C](CCN)S(C)(=O)=O + hydrogen atom, [H]", "enthalpy_of_homolysis_kcal_per_mol": 96.3}
{"bond": "C-H", "radicals_formed": "CC([CH]CN)S(C)(=O)=O + hydrogen atom, [H]", "enthalpy_of_homolysis_kcal_per_mol": 96.9}
{"bond": "C-H", "radicals_formed": "CC(C[CH]N)S(C)(=O)=O + hydrogen atom, [H]", "enthalpy_of_homolysis_kcal_per_mol": 91.7}
{"bond": "N-H", "radicals_formed": "CC(CC[NH])S(C)(=O)=O + hydrogen atom, [H]", "enthalpy_of_homolysis_kcal_per_mol": 100.0}
{"bond": "C-H", "radicals_formed": "[CH2]S(=O)(=O)C(C)CCN + hydrogen atom, [H]", "enthalpy_of_homolysis_kcal_per_mol": 104.1}

## CC(CCN)[N+](=O)[O-]

{"bond": "C-C", "radicals_formed": "methyl radical, [CH3] + NCC[CH][N+](=O)[O-]", "enthalpy_of_homolysis_kcal_per_mol": 88.8}
{"bond": "C-C", "radicals_formed": "C[CH][N+](=O)[O-] + [CH2]CN", "enthalpy_of_homolysis_kcal_per_mol": 88.4}
{"bond": "C-C", "radicals_formed": "[CH2]C(C)[N+](=O)[O-] + [CH2]N", "enthalpy_of_homolysis_kcal_per_mol": 85.0}
{"bond": "C-N", "radicals_formed": "[CH2]CC(C)[N+](=O)[O-] + amino radical, [NH2]", "enthalpy_of_homolysis_kcal_per_mol": 87.0}
{"bond": "C-H", "radicals_formed": "[CH2]C(CCN)[N+](=O)[O-] + hydrogen atom, [H]", "enthalpy_of_homolysis_kcal_per_mol": 103.0}
{"bond": "C-H", "radicals_formed": "C[C](CCN)[N+](=O)[O-] + hydrogen atom, [H]", "enthalpy_of_homolysis_kcal_per_mol": 93.9}
{"bond": "C-H", "radicals_formed": "CC([CH]CN)[N+](=O)[O-] + hydrogen atom, [H]", "enthalpy_of_homolysis_kcal_per_mol": 100.0}
{"bond": "C-H", "radicals_formed": "CC(C[CH]N)[N+](=O)[O-] + hydrogen atom, [H]", "enthalpy_of_homolysis_kcal_per_mol": 92.5}
{"bond": "N-H", "radicals_formed": "CC(CC[NH])[N+](=O)[O-] + hydrogen atom, [H]", "enthalpy_of_homolysis_kcal_per_mol": 100.0}
{"bond": "C-N", "radicals_formed": "C[CH]CCN + O=[N+][O-]", "enthalpy_of_homolysis_kcal_per_mol": 64.0}

## CC(CCN)c1ccccc1

{"bond": "C-C", "radicals_formed": "methyl radical, [CH3] + NCC[CH]c1ccccc1", "enthalpy_of_homolysis_kcal_per_mol": 77.4}
{"bond": "C-C", "radicals_formed": "C[CH]c1ccccc1 + [CH2]CN", "enthalpy_of_homolysis_kcal_per_mol": 77.0}
{"bond": "C-C", "radicals_formed": "[CH2]C(C)c1ccccc1 + [CH2]N", "enthalpy_of_homolysis_kcal_per_mol": 82.8}
{"bond": "C-N", "radicals_formed": "[CH2]CC(C)c1ccccc1 + amino radical, [NH2]", "enthalpy_of_homolysis_kcal_per_mol": 85.9}
{"bond": "C-C", "radicals_formed": "C[CH]CCN + phenyl radical, [c]1ccccc1", "enthalpy_of_homolysis_kcal_per_mol": 101.4}
{"bond": "C-H", "radicals_formed": "[CH2]C(CCN)c1ccccc1 + hydrogen atom, [H]", "enthalpy_of_homolysis_kcal_per_mol": 101.3}
{"bond": "C-H", "radicals_formed": "C[C](CCN)c1ccccc1 + hydrogen atom, [H]", "enthalpy_of_homolysis_kcal_per_mol": 87.1}
{"bond": "C-H", "radicals_formed": "CC([CH]CN)c1ccccc1 + hydrogen atom, [H]", "enthalpy_of_homolysis_kcal_per_mol": 99.7}
{"bond": "C-H", "radicals_formed": "CC(C[CH]N)c1ccccc1 + hydrogen atom, [H]", "enthalpy_of_homolysis_kcal_per_mol": 92.2}
{"bond": "N-H", "radicals_formed": "CC(CC[NH])c1ccccc1 + hydrogen atom, [H]", "enthalpy_of_homolysis_kcal_per_mol": 99.1}
{"bond": "C-H", "radicals_formed": "CC(CCN)c1[c]cccc1 + hydrogen atom, [H]", "enthalpy_of_homolysis_kcal_per_mol": 111.8}
{"bond": "C-H", "radicals_formed": "CC(CCN)c1c[c]ccc1 + hydrogen atom, [H]", "enthalpy_of_homolysis_kcal_per_mol": 112.3}
{"bond": "C-H", "radicals_formed": "CC(CCN)c1cc[c]cc1 + hydrogen atom, [H]", "enthalpy_of_homolysis_kcal_per_mol": 112.8}